# Computed bond lengths and angles (isolated molecules, atoms numbered as in the SMILES, hydrogens last)

## CCOB(O)c1ccnnc1Br

bond,length (Å)
C1-C2,1.508
C2-O3,1.432
O3-B4,1.353
B4-O5,1.353
B4-C6,1.587
C6:C7,1.388
C7:C8,1.392
C8:N9,1.327
N9:N10,1.335
N10:C11,1.320
C11-Br12,1.904
C11:C6,1.403

angle,value (degrees)
C1-C2-O3,108.4
C2-O3-B4,119.9
O3-B4-O5,119.8
O3-B4-C6,114.4
O5-B4-C6,125.8
B4-C6-C7,118.3
B4-C6-C11,129.1
C7-C6-C11,112.7
C6-C7-C8,119.4
C7-C8-N9,123.5
C8-N9-N10,118.6
N9-N10-C11,119.1
N10-C11-Br12,111.8
N10-C11-C6,126.7

## Fc1ccc(C[P@@H]c2ccco2)cc1

bond,length (Å)
F1-C2,1.345
C2:C3,1.383
C3:C4,1.390
C4:C5,1.395
C5-C6,1.500
C6-P7,1.864
P7-C8,1.800
C8:C9,1.362
C9:C10,1.429
C10:C11,1.356
C11:O12,1.357
C5:C13,1.395
C13:C14,1.390
C14:C2,1.382
O12:C8,1.374

angle,value (degrees)
F1-C2-C3,118.9
F1-C2-C14,118.9
C3-C2-C14,122.2
C2-C3-C4,118.4
C3-C4-C5,121.2
C4-C5-C6,120.9
C4-C5-C13,118.6
C6-C5-C13,120.4
C5-C6-P7,109.9
C6-P7-C8,99.1
P7-C8-C9,130.1
P7-C8-O12,120.4
C9-C8-O12,109.3
C8-C9-C10,107.0

## COc1ccc([C@@H](O)CCl)cc1

bond,length (Å)
C1-O2,1.414
O2-C3,1.359
C3:C4,1.396
C4:C5,1.383
C5:C6,1.396
C6-C7,1.505
C7-O8,1.412
C7-C9,1.520
C9-Cl10,1.792
C6:C11,1.388
C11:C12,1.394
C12:C3,1.392

angle,value (degrees)
C1-O2-C3,116.9
O2-C3-C4,115.7
O2-C3-C12,124.5
C4-C3-C12,119.8
C3-C4-C5,119.9
C4-C5-C6,121.0
C5-C6-C7,120.1
C5-C6-C11,118.7
C7-C6-C11,121.1
C6-C7-O8,109.0
C6-C7-C9,108.8
O8-C7-C9,110.8
C7-C9-Cl10,110.4
C6-C11-C12,121.0